Conformers (calculated, isolated molecules, atoms numbered as in the SMILES, hydrogens last, ±0.004 eV)

**CS[C@@]1(C#N)CCCO1**

conformer,shape,relative energy (eV)
1,C1-S2-C3-C4 57°,0.000
2,C1-S2-C3-C4 61°,0.012
3,C1-S2-C3-C4 -51°,0.106
4,C1-S2-C3-C4 174°,0.136

**c1ccc2cc(Cc3ccn[nH]3)ccc2c1**

conformer,shape,relative energy (eV)
1,C5-C6-C7-C8 106°; C6-C7-C8-C9 153°,0.000
2,C5-C6-C7-C8 -27°; C6-C7-C8-C9 121°,0.026
3,C5-C6-C7-C8 74°; C6-C7-C8-C9 -157°,0.034
4,C5-C6-C7-C8 -113°; C6-C7-C8-C9 23°,0.040
5,C5-C6-C7-C8 -130°; C6-C7-C8-C9 52°,0.051

**COCc1ccnc(C(=O)OC)n1**

conformer,shape,relative energy (eV)
1,C1-O2-C3-C4 180°; O2-C3-C4-C5 0°; N7-C8-C9-O10 -167°; C8-C9-O11-C12 -180°,0.000
2,C1-O2-C3-C4 179°; O2-C3-C4-C5 -1°; N7-C8-C9-O10 -20°; C8-C9-O11-C12 179°,0.007
3,C1-O2-C3-C4 79°; O2-C3-C4-C5 18°; N7-C8-C9-O10 -165°; C8-C9-O11-C12 -180°,0.032
4,C1-O2-C3-C4 -79°; O2-C3-C4-C5 -19°; N7-C8-C9-O10 7°; C8-C9-O11-C12 -180°,0.040

**CC(=O)NC[C@@H](O)CBr**

conformer,shape,relative energy (eV)
1,C1-C2-N4-C5 176°; C2-N4-C5-C6 69°; N4-C5-C6-O7 -84°; C5-C6-O7-H17 36°; C5-C6-C8-Br9 57°; hydrogen bond O7-H···O3 1.83 Å,0.000
2,C1-C2-N4-C5 -171°; C2-N4-C5-C6 88°; N4-C5-C6-O7 63°; C5-C6-O7-H17 179°; C5-C6-C8-Br9 -179°,0.109
3,C1-C2-N4-C5 175°; C2-N4-C5-C6 94°; N4-C5-C6-O7 170°; C5-C6-O7-H17 172°; C5-C6-C8-Br9 -180°,0.128
4,C1-C2-N4-C5 -177°; C2-N4-C5-C6 79°; N4-C5-C6-O7 -43°; C5-C6-O7-H17 -30°; C5-C6-C8-Br9 -57°; hydrogen bond O7-H···O3 1.96 Å,0.132
5,C1-C2-N4-C5 -173°; C2-N4-C5-C6 -73°; N4-C5-C6-O7 81°; C5-C6-O7-H17 -32°; C5-C6-C8-Br9 -54°; hydrogen bond O7-H···O3 1.83 Å,0.137